**Calculated enthalpies of homolysis (isolated molecules, 298.15 K, some bonds left out, ±1.9 kJ/mol)**

Fc1cnsc1S:

| bond | radicals formed | enthalpy of homolysis (kJ/mol) |
| --- | --- | --- |
| S-H | Fc1cnsc1[S] + [H] (hydrogen atom) | 326.1 |
| C-S | Fc1[c]snc1 + [SH] (sulfanyl radical) | 385.6 |
| C-H | Fc1[c]nsc1S + [H] (hydrogen atom) | 468.0 |
| C-F | [F] (fluorine atom) + Sc1[c]cns1 | 522.6 |

O=[N+]([O-])C1C=CC=C1:

| bond | radicals formed | enthalpy of homolysis (kJ/mol) |
| --- | --- | --- |
| C-N | O=[N+][O-] + [CH]1C=CC=C1 | 161.5 |
| C-H | O=[N+]([O-])[C]1C=CC=C1 + [H] (hydrogen atom) | 325.1 |
| C-H | O=[N+]([O-])C1C=[C]C=C1 + [H] (hydrogen atom) | 486.7 |
| C-H | O=[N+]([O-])C1[C]=CC=C1 + [H] (hydrogen atom) | 491.8 |

CC(O)=CC(C)(C)C:

| bond | radicals formed | enthalpy of homolysis (kJ/mol) |
| --- | --- | --- |
| C-C | C[C](C)C=C(C)O + [CH3] (methyl radical) | 306.3 |
| C-H | [CH2]C(O)=CC(C)(C)C + [H] (hydrogen atom) | 368.1 |
| C-C | [CH]=C(C)O + C[C](C)C (tert-butyl radical) | 404.2 |
| C-H | [CH2]C(C)(C)C=C(C)O + [H] (hydrogen atom) | 414.5 |
| C-C | [CH3] (methyl radical) + CC(C)(C)C=[C]O | 418.5 |
| C-O | C[C]=CC(C)(C)C + [OH] (hydroxyl radical) | 444.0 |
| C-H | CC(O)=[C]C(C)(C)C + [H] (hydrogen atom) | 458.3 |

[C-]#[N+]CCCl:

| bond | radicals formed | enthalpy of homolysis (kJ/mol) |
| --- | --- | --- |
| C-C | [C-]#[N+][CH2] + [CH2]Cl | 342.9 |
| C-Cl | [C-]#[N+]C[CH2] + [Cl] (chlorine atom) | 352.9 |
| C-H | [C-]#[N+][CH]CCl + [H] (hydrogen atom) | 393.1 |
| C-H | [C-]#[N+]C[CH]Cl + [H] (hydrogen atom) | 414.8 |